## Isomers of C6H11NO4 (computed, isolated molecules, 298.15 K, ±2 kJ/mol)

isomer: ΔH relative to the lowest isomer listed (kJ/mol)
COC(=O)CC(=O)OCCN: 5
CC(=O)OCC(=O)OCCN: 0
CC(C)CC(=O)OC[N+](=O)[O-]: 255